Conformers (computed, gas phase, atoms numbered as in the SMILES, hydrogens last, from a machine-learned potential, ±0.004 eV)

**NS(=O)(=O)[C@@H]1CC[C@H]1OC(=O)c1n[nH]cc1F**

conformer	shape	relative energy (eV)
1	H18-N1-S2-O3 25°; N1-S2-C5-C6 177°; C7-C8-O9-C10 -167°; C8-O9-C10-O11 -1°; O9-C10-C12-N13 -4°; hydrogen bond N1-H···O11 2.16 Å	0.000
2	H18-N1-S2-O3 159°; N1-S2-C5-C6 177°; C7-C8-O9-C10 -166°; C8-O9-C10-O11 -1°; O9-C10-C12-N13 178°; hydrogen bond N1-H···O11 2.15 Å	0.005
3	H18-N1-S2-O3 -28°; N1-S2-C5-C6 71°; C7-C8-O9-C10 -163°; C8-O9-C10-O11 3°; O9-C10-C12-N13 -178°; hydrogen bond N1-H···O11 2.26 Å	0.057
4	H18-N1-S2-O3 -5°; N1-S2-C5-C6 172°; C7-C8-O9-C10 -77°; C8-O9-C10-O11 0°; O9-C10-C12-N13 -178°	0.109
5	H18-N1-S2-O3 -3°; N1-S2-C5-C6 54°; C7-C8-O9-C10 -79°; C8-O9-C10-O11 -1°; O9-C10-C12-N13 -1°	0.125

**NS(=O)(=O)[C@@H]1CC[C@@H]1SCc1ccccc1**

conformer	shape	relative energy (eV)
1	H17-N1-S2-O3 51°; N1-S2-C5-C6 168°; C7-C8-S9-C10 154°; C8-S9-C10-C11 73°; S9-C10-C11-C12 -93°	0.000
2	H17-N1-S2-O3 -24°; N1-S2-C5-C6 53°; C7-C8-S9-C10 179°; C8-S9-C10-C11 -39°; S9-C10-C11-C12 107°	0.003
3	H17-N1-S2-O3 -23°; N1-S2-C5-C6 54°; C7-C8-S9-C10 176°; C8-S9-C10-C11 170°; S9-C10-C11-C12 -90°	0.052
4	H17-N1-S2-O3 19°; N1-S2-C5-C6 167°; C7-C8-S9-C10 168°; C8-S9-C10-C11 -56°; S9-C10-C11-C12 113°	0.067
5	H17-N1-S2-O3 -61°; N1-S2-C5-C6 47°; C7-C8-S9-C10 167°; C8-S9-C10-C11 158°; S9-C10-C11-C12 83°	0.095

**NS(=O)(=O)[C@@H]1CC[C@@]2(C(F)F)CS[C@@H]2NC1**

conformer	shape	relative energy (eV)
1	H17-N1-S2-O3 -6°; N1-S2-C5-C6 -173°; C7-C8-C9-F10 66°	0.000
2	H17-N1-S2-O3 -131°; N1-S2-C5-C6 -170°; C7-C8-C9-F10 64°	0.019
3	H17-N1-S2-O3 -3°; N1-S2-C5-C6 -61°; C7-C8-C9-F10 64°	0.040
4	H17-N1-S2-O3 -4°; N1-S2-C5-C6 65°; C7-C8-C9-F10 -177°	0.102
5	H17-N1-S2-O3 -127°; N1-S2-C5-C6 60°; C7-C8-C9-F10 56°	0.142